**Proton affinities (calculated, isolated molecules, 298.15 K, ±0.02 eV)**

CNc1cccc(C)n1:

ion formed: atom | proton affinity (eV)
CNc1cccc(C)[nH+]1: N | 10.147
C[NH2+]c1cccc(C)n1: N | 9.452

CNc1ccccc1C:

C[NH2+]c1ccccc1C: N | 9.514

CNc1ccccc1F:

C[NH2+]c1ccccc1F: N | 9.312